# Calculated enthalpies of homolysis of CN(C)N=CC=CCO (gas phase, 298.15 K, ±0.02 eV)

bond: radicals formed | enthalpy of homolysis (eV)
N-N: C[N]C + [N]=CC=CCO | 2.592
C-N: [CH3] + C[N]N=CC=CCO | 2.843
C-H: CN(C)N=CC=C[CH]O + [H] | 2.980
C-O: [CH2]C=CC=NN(C)C + [OH] | 3.170
C-H: [CH2]N(C)N=CC=CCO + [H] | 3.927
C-C: [CH]=CC=NN(C)C + [CH2]O | 4.278
C-H: CN(C)N=[C]C=CCO + [H] | 4.332
C-H: CN(C)N=C[C]=CCO + [H] | 4.445
O-H: CN(C)N=CC=CC[O] + [H] | 4.583
C-C: [CH]=NN(C)C + [CH]=CCO | 4.687
C-H: CN(C)N=CC=[C]CO + [H] | 4.727